Conformers of O=S(=O)(Nc1cnc2cccnc2c1)C1CCCCC1, calculated (isolated molecules, atoms numbered as in the SMILES, hydrogens last, from a machine-learned potential, ±0.004 eV)

| conformer | shape | energy above the lowest (eV) |
| --- | --- | --- |
| 1 | O1-S2-N4-C5 -170°; S2-N4-C5-C6 144°; O1-S2-C15-C16 -73°; S2 on C15 equatorial | 0.000 |
| 2 | O1-S2-N4-C5 147°; S2-N4-C5-C6 -161°; O1-S2-C15-C16 175°; S2 on C15 equatorial | 0.045 |
| 3 | O1-S2-N4-C5 148°; S2-N4-C5-C6 -164°; O1-S2-C15-C16 171°; S2 on C15 equatorial | 0.046 |
| 4 | O1-S2-N4-C5 -24°; S2-N4-C5-C6 -27°; O1-S2-C15-C16 176°; S2 on C15 equatorial | 0.065 |
| 5 | O1-S2-N4-C5 127°; S2-N4-C5-C6 53°; O1-S2-C15-C16 50°; S2 on C15 equatorial | 0.074 |